Conformers, calculated (isolated molecules, atoms numbered as in the SMILES, hydrogens last, ±0.4 kJ/mol):

**COC(=O)[C@@H]1NC[C@H](P(C)C)O1**

conformer: shape | ΔE (kJ/mol)
1: C1-O2-C3-O4 1°; O2-C3-C5-N6 -153°; C7-C8-P9-C10 -63° | 0.00
2: C1-O2-C3-O4 -2°; O2-C3-C5-N6 -105°; C7-C8-P9-C10 -70° | 3.35
3: C1-O2-C3-O4 2°; O2-C3-C5-N6 -157°; C7-C8-P9-C10 -176° | 3.38
4: C1-O2-C3-O4 2°; O2-C3-C5-N6 -151°; C7-C8-P9-C10 -176° | 4.42
5: C1-O2-C3-O4 0°; O2-C3-C5-N6 44°; C7-C8-P9-C10 -166° | 5.17

**COC(=O)[C@@H]1NC[C@@H](S(N)(=O)=O)[C@@H]1NN**

1: C1-O2-C3-O4 7°; O2-C3-C5-N6 -155°; C7-C8-S9-N10 60°; C8-S9-N10-H24 120°; C8-C13-N14-N15 -42° | 0.00
2: C1-O2-C3-O4 -2°; O2-C3-C5-N6 -90°; C7-C8-S9-N10 77°; C8-S9-N10-H24 84°; C8-C13-N14-N15 78°; hydrogen bond N14-H···O4 2.29 Å; hydrogen bond N15-H···O11 2.22 Å | 0.88
3: C1-O2-C3-O4 4°; O2-C3-C5-N6 -156°; C7-C8-S9-N10 -61°; C8-S9-N10-H24 -115°; C8-C13-N14-N15 -44° | 1.90
4: C1-O2-C3-O4 5°; O2-C3-C5-N6 -151°; C7-C8-S9-N10 -66°; C8-S9-N10-H24 -112°; C8-C13-N14-N15 165°; hydrogen bond N6-H···O4 2.25 Å; hydrogen bond N14-H···O11 2.22 Å | 3.64
5: C1-O2-C3-O4 5°; O2-C3-C5-N6 -158°; C7-C8-S9-N10 -173°; C8-S9-N10-H24 -119°; C8-C13-N14-N15 65° | 6.85